Reaction thermochemistry (calculated, isolated molecules, 298.15 K, ±0.017 to 0.04 eV):

reaction: reaction enthalpy (eV), ΔG (eV)
CC(C)CC=CCS + Br -> CC(C)CC(Br)CCS: -0.767, -0.272
O=C(O)C(=O)CF + CO -> COC(O)(CF)C(=O)O: -0.635, -0.079
CSC=NN + [H][H] -> CSCNN: -0.647, -0.263
N#CCC=[O+][O-] + ClCl -> N#CC(Cl)C=[O+][O-] + Cl: -0.778, -0.759
CSc1cccc(CCNC(C)=O)c1 + C -> CCc1cccc(SC)c1 + CNC(C)=O: 0.286, 0.102
Cc1cc(Br)c2cncnc2c1C(=O)O + ClCl -> Cc1c(Cl)c(Br)c2cncnc2c1C(=O)O + Cl: -1.041, -1.019
NCc1cnc[nH]1 + ClCl -> NCc1cnc(Cl)[nH]1 + Cl: -1.201, -1.182
O=C(OCF)c1cccc(S)c1 + O[N+](=O)[O-] -> O=C(OCF)c1cc(S)ccc1[N+](=O)[O-] + O: -1.008, -0.935
C#CCOC(=O)c1cccc(Br)c1 + [H][H] -> C=CCOC(=O)c1cccc(Br)c1: -1.869, -1.471
CCc1ccc2c([N+](=O)[O-])c[nH]c2c1 + ClCl -> O=[N+]([O-])c1c[nH]c2cc(CCCl)ccc12 + Cl: -1.244, -1.200
CC(C)CC=CCC(C)C + [H][H] -> CC(C)CCCCC(C)C: -1.146, -0.771
CCC1COC(CN)C1 + C -> CCC1COC(C)C1 + CN: 0.243, 0.128